Calculated conformers (isolated molecules, atoms numbered as in the SMILES, hydrogens last, ±0.1 kcal/mol):

**NC(=O)[C@@]12N[C@@H]1CC[C@@H]2NO**

conformer,shape,ΔE (kcal/mol)
1,H12-N1-C2-O3 153°; N1-C2-C4-N5 151°; C8-C9-N10-O11 176°; C9-N10-O11-H22 -129°; hydrogen bond N1-H···O11 2.03 Å,0.00
2,H12-N1-C2-O3 -166°; N1-C2-C4-N5 -14°; C8-C9-N10-O11 -71°; C9-N10-O11-H22 132°,0.46
3,H12-N1-C2-O3 -165°; N1-C2-C4-N5 -16°; C8-C9-N10-O11 69°; C9-N10-O11-H22 -128°,1.59
4,H12-N1-C2-O3 159°; N1-C2-C4-N5 130°; C8-C9-N10-O11 -50°; C9-N10-O11-H22 -37°; hydrogen bond O11-H···N5 2.04 Å,2.78
5,H12-N1-C2-O3 -161°; N1-C2-C4-N5 -23°; C8-C9-N10-O11 147°; C9-N10-O11-H22 57°; hydrogen bond O11-H···O3 1.95 Å,3.64

**NC(=O)[C@@]12NCC[C@@H]1COCN2**

conformer,shape,ΔE (kcal/mol)
1,H13-N1-C2-O3 -174°; N1-C2-C4-N5 84°; C2 on C4 equatorial; N5 on C4 axial; C7 on C8 equatorial,0.00
2,H13-N1-C2-O3 -180°; N1-C2-C4-N5 -7°; C2 on C4 axial; N5 on C4 equatorial; C7 on C8 axial,0.18
3,H13-N1-C2-O3 -168°; N1-C2-C4-N5 86°; C2 on C4 axial; N5 on C4 equatorial; C7 on C8 axial,0.38
4,H13-N1-C2-O3 176°; N1-C2-C4-N5 35°; C2 on C4 axial; N5 on C4 equatorial; C7 on C8 axial,3.05

**NC(=O)[C@@]12NCC[C@H]1COCN2**

conformer,shape,ΔE (kcal/mol)
1,H13-N1-C2-O3 -7°; N1-C2-C4-N5 85°; C2 on C4 axial; N5 on C4 equatorial; C7 on C8 equatorial,0.00
2,H13-N1-C2-O3 4°; N1-C2-C4-N5 32°; C2 on C4 axial; N5 on C4 equatorial; C7 on C8 equatorial,3.15
3,H13-N1-C2-O3 -171°; N1-C2-C4-N5 172°; hydrogen bond N1-H···O10 1.97 Å,5.09
4,H13-N1-C2-O3 -155°; N1-C2-C4-N5 155°; hydrogen bond N1-H···O10 2.02 Å,6.79
5,H13-N1-C2-O3 8°; N1-C2-C4-N5 -164°; C2 on C4 axial; N5 on C4 equatorial; C7 on C8 equatorial,8.00

**NC(=O)[C@@]12NCC[C@@H]3SCC[C@]31CCNCC[C@@H]2C=O**

conformer,shape,ΔE (kcal/mol)
1,H21-N1-C2-O3 -14°; N1-C2-C4-N5 -14°; C17-C18-C19-O20 -108°; C2 on C4 axial; C18 on C4 equatorial; S9 on C8 equatorial; C11 on C12 equatorial; C13 on C12 axial; hydrogen bond N5-H···O20 2.21 Å,0.00
2,H21-N1-C2-O3 13°; N1-C2-C4-N5 177°; C17-C18-C19-O20 111°; C2 on C4 axial; C18 on C4 equatorial; S9 on C8 equatorial; C11 on C12 equatorial; C13 on C12 axial,3.12
3,H21-N1-C2-O3 7°; N1-C2-C4-N5 34°; C17-C18-C19-O20 107°; C2 on C4 axial; C18 on C4 equatorial; S9 on C8 equatorial; C11 on C12 equatorial; C13 on C12 axial; hydrogen bond N5-H···N15 2.13 Å,5.05
4,H21-N1-C2-O3 1°; N1-C2-C4-N5 14°; C17-C18-C19-O20 110°; C2 on C4 axial; C18 on C4 equatorial; S9 on C8 equatorial; C11 on C12 equatorial; C13 on C12 axial,5.69
5,H21-N1-C2-O3 -170°; N1-C2-C4-N5 16°; C17-C18-C19-O20 112°; C2 on C4 axial; C18 on C4 equatorial; S9 on C8 equatorial; C11 on C12 equatorial; C13 on C12 axial,5.92